Computed bond dissociation enthalpies (gas phase, 298.15 K, some bonds left out, ±0.02 eV)

**CC(=O)ON=CCO**

{"bond": "N-O", "radicals_formed": "CC([O])=O + [N]=CCO", "bond_dissociation_enthalpy_ev": 2.230}
{"bond": "C-O", "radicals_formed": "C[C]=O + [O]N=CCO", "bond_dissociation_enthalpy_ev": 3.194}
{"bond": "C-H", "radicals_formed": "CC(=O)ON=C[CH]O + [H]", "bond_dissociation_enthalpy_ev": 3.367}
{"bond": "C-O", "radicals_formed": "[CH2]C=NOC(C)=O + [OH]", "bond_dissociation_enthalpy_ev": 3.480}
{"bond": "C-C", "radicals_formed": "[CH3] + O=[C]ON=CCO", "bond_dissociation_enthalpy_ev": 4.034}
{"bond": "C-C", "radicals_formed": "[CH]=NOC(C)=O + [CH2]O", "bond_dissociation_enthalpy_ev": 4.065}
{"bond": "C-H", "radicals_formed": "[CH2]C(=O)ON=CCO + [H]", "bond_dissociation_enthalpy_ev": 4.275}
{"bond": "O-H", "radicals_formed": "CC(=O)ON=CC[O] + [H]", "bond_dissociation_enthalpy_ev": 4.634}

**CC(=O)ON=CCc1ccccc1**

{"bond": "N-O", "radicals_formed": "CC([O])=O + [N]=CCc1ccccc1", "bond_dissociation_enthalpy_ev": 2.192}
{"bond": "C-O", "radicals_formed": "C[C]=O + [O]N=CCc1ccccc1", "bond_dissociation_enthalpy_ev": 3.181}
{"bond": "C-H", "radicals_formed": "CC(=O)ON=C[CH]c1ccccc1 + [H]", "bond_dissociation_enthalpy_ev": 3.474}
{"bond": "C-C", "radicals_formed": "[CH]=NOC(C)=O + [CH2]c1ccccc1", "bond_dissociation_enthalpy_ev": 3.689}
{"bond": "C-C", "radicals_formed": "[CH2]C=NOC(C)=O + [c]1ccccc1", "bond_dissociation_enthalpy_ev": 3.871}
{"bond": "C-C", "radicals_formed": "[CH3] + O=[C]ON=CCc1ccccc1", "bond_dissociation_enthalpy_ev": 3.989}
{"bond": "C-H", "radicals_formed": "[CH2]C(=O)ON=CCc1ccccc1 + [H]", "bond_dissociation_enthalpy_ev": 4.277}
{"bond": "C-H", "radicals_formed": "CC(=O)ON=[C]Cc1ccccc1 + [H]", "bond_dissociation_enthalpy_ev": 4.520}
{"bond": "C-H", "radicals_formed": "CC(=O)ON=CCc1c[c]ccc1 + [H]", "bond_dissociation_enthalpy_ev": 4.886}
{"bond": "C-H", "radicals_formed": "CC(=O)ON=CCc1[c]cccc1 + [H]", "bond_dissociation_enthalpy_ev": 4.886}
{"bond": "C-H", "radicals_formed": "CC(=O)ON=CCc1cc[c]cc1 + [H]", "bond_dissociation_enthalpy_ev": 4.899}